Electron affinities of radicals (computed, isolated molecules, 298.15 K, ±2 kJ/mol):

radical: anion, electron affinity (kJ/mol)
- CSC1CC[C](S(C)(=O)=O)CC1: CSC1CC[C-](S(C)(=O)=O)CC1, 191
- [CH2]S(=O)(=O)C1CCC(SC)CC1: [CH2-]S(=O)(=O)C1CCC(SC)CC1, 228
- CC(C)(C)C=CC([O])c1ccco1: CC(C)(C)C=CC([O-])c1ccco1, 234